# Geometry (calculated, gas phase, Å, at the energy minimum)

16
C3H8N2O3
C -1.5245 -1.5023 -0.7056
O 1.0353 2.5374 -0.6408
H -2.0854 -2.0121 -1.4825
H 1.3667 0.4046 -0.7146
C 0.1734 0.8979 0.8419
H -0.3453 2.8154 0.7624
C 0.6547 -1.3945 0.1601
H 1.6065 -1.9041 0.0408
N 0.4862 2.2544 0.6350
O -0.1724 -1.9003 -0.8511
H -1.9094 -1.7838 0.2766
O -0.6178 0.6008 1.7135
N 0.8699 0.0261 0.0726
H 1.8633 2.9755 -0.4290
H 0.2375 -1.5912 1.1485
H -1.6386 -0.4237 -0.8279

Structure: COCNC(=O)NO

35
C14H17NO3
H -1.9529 4.4811 2.9332
H 1.8251 -2.6185 0.8454
C -2.7172 3.7385 2.7080
C 1.6323 -2.0286 -2.4882
H -0.0525 2.0421 -0.7280
C 2.3351 -3.1291 -2.9537
C 2.8592 -4.0180 -2.0298
H -2.8076 0.5407 1.3783
H 0.1881 -0.0782 -1.4814
H -3.4746 4.2068 2.0777
C 1.4472 -1.8036 -1.1184
O 0.0573 0.9443 1.0202
C 0.6964 -0.1459 0.5595
C 0.7108 -0.6108 -0.6996
C -1.3611 2.8351 0.7712
H -1.7499 4.9131 0.6740
C -0.7072 1.6828 0.0686
C -1.2622 4.0547 0.2378
H -3.7605 1.2506 2.6748
C 1.9779 -2.7386 -0.2174
C -2.1256 2.5113 2.0320
H -1.4540 1.0146 -0.3721
H 2.4832 -3.3042 -4.0074
O 3.7244 -5.3254 -3.7158
O 4.0703 -5.9424 -1.6682
H -3.1948 3.4518 3.6440
H 3.0994 -4.5619 0.0228
H 1.2404 -0.6274 1.3599
H -3.9328 1.8593 1.0269
H 1.2223 -1.3231 -3.1981
N 3.6066 -5.1821 -2.5068
H -0.6844 4.2209 -0.6612
H -1.4078 2.0544 2.7190
C 2.6877 -3.8396 -0.6640
C -3.2184 1.4756 1.7570

Structure: C=C(CO/C=C/c1ccc([N+](=O)[O-])cc1)C(C)C

35
C14H17NO3
N 0.3474 1.8099 5.3853
H -0.7070 -2.9368 -1.8025
H -2.1865 -1.2463 -1.2021
C -2.1138 1.1354 2.6803
C -1.5712 -0.9847 -0.3487
H 2.3710 -0.9164 -0.9740
H 1.5183 0.2301 3.6063
O 1.5065 1.5034 5.6278
C -1.3862 0.2994 1.8196
C 1.0133 0.0335 -2.3973
C 0.2070 -1.2092 -2.6906
C -0.2506 1.2932 4.1528
H -3.1330 1.3935 2.4263
C -0.0644 -0.0232 2.1661
H -0.2153 -0.8630 -4.7372
H -3.0708 0.1447 0.4675
H 2.9544 -0.9010 -2.6438
H 0.9749 -2.6794 -1.3180
C -1.5590 1.6352 3.8460
C 0.0379 -2.1786 -1.5522
H 0.4977 0.5550 -1.5841
H -2.1156 2.2745 4.5124
O -0.3477 2.5177 6.1009
C 2.4109 -0.3291 -1.8903
H 1.6538 1.8798 -3.2942
H 1.6407 0.5200 -4.4135
H 2.9782 0.5762 -1.6778
O -0.3322 -1.5245 -0.3332
C -2.0504 -0.1822 0.6138
C -0.3383 -1.4996 -3.8742
C 0.5048 0.4729 3.3290
H -0.9179 -2.4035 -4.0081
H 0.5134 -0.6666 1.5237
H 0.1224 1.2868 -3.9339
C 1.1073 0.9828 -3.5819

Structure: C=C(CO/C=C\c1ccc([N+](=O)[O-])cc1)C(C)C

22
C12H9N
H -2.3691 1.1008 1.4911
H 2.0217 1.3545 2.5410
H -3.8926 0.3328 -0.2961
N -3.9566 -1.5384 -3.2261
H 2.8612 2.1146 0.3864
C 3.9829 -0.8623 0.0430
C 0.2412 0.6336 1.7463
H 4.6519 -1.6776 -0.0784
C -2.3557 -0.7308 -1.3539
C -3.2398 -1.1795 -2.3900
C 3.2324 0.0711 0.1775
H 0.8767 -0.9766 -0.3801
C -0.1565 -0.6586 -0.3741
C -0.6296 0.1546 0.6619
H -0.2147 0.6649 2.7292
C 2.2962 1.1817 0.3614
H -0.6399 -1.7278 -2.1716
C -1.0093 -1.0964 -1.3767
H 1.6278 1.2340 -0.4979
C -1.9882 0.4898 0.6841
C -2.8472 0.0622 -0.3145
C 1.5071 1.0533 1.6375

Structure: C#CC/C=C\c1ccc(C#N)cc1